Computed reaction enthalpies from bond strengths (isolated molecules, 298.15 K, bond dissociation enthalpies in kJ/mol, machine-learned potential, ±2 kJ/mol)

Nc1ccc2c(F)c[nH]c2c1 + C (methane) → Cc1ccc2c(F)c[nH]c2c1 + N (ammonia)
Broken: C-N in Nc1ccc2c(F)c[nH]c2c1 433, C-H in C (methane) 438
Formed: C-C in Cc1ccc2c(F)c[nH]c2c1 432, N-H in N (ammonia) 449
ΔH = 871 - 881 = -10 kJ/mol